# Electron affinities of radicals, calculated (isolated molecules, 298.15 K, ±0.5 kcal/mol)

| radical | anion | electron affinity (kcal/mol) |
| --- | --- | --- |
| [CH2]C(=O)CC(=O)NCC(F)(F)F | [CH2-]C(=O)CC(=O)NCC(F)(F)F | 63.8 |
| CC(=O)[CH]C(=O)NCC(F)(F)F | CC(=O)[CH-]C(=O)NCC(F)(F)F | 71.2 |
| CC(=O)CC(=O)[N]CC(F)(F)F | CC(=O)CC(=O)[N-]CC(F)(F)F | 83.7 |